**Electron affinities of radicals (calculated, gas phase, 298.15 K, ±0.5 kcal/mol)**

radical: anion; electron affinity (kcal/mol)
[C]#Cc1cccc2cc[nH]c12: [C-]#Cc1cccc2cc[nH]c12; 73.8
C#Cc1cccc2c1[N]C=C2: C#Cc1cccc2cc[n-]c12; 61.5
C[N]c1cccc(OCC(F)(F)F)c1: C[N-]c1cccc(OCC(F)(F)F)c1; 44.4
[CH2]C(=O)NCS(N)(=O)=O: [CH2-]C(=O)NCS(N)(=O)=O; 57.8
CC(=O)[N]CS(N)(=O)=O: CC(=O)[N-]CS(N)(=O)=O; 86.1
CC(=O)N[CH]S(N)(=O)=O: CC(=O)N[CH-]S(N)(=O)=O; 49.6
CC(=O)NCS([NH])(=O)=O: CC(=O)NCS([NH-])(=O)=O; 83.0